Proton affinities (computed, gas phase, 298.15 K, machine-learned potential, ±2 kJ/mol)

COC(=O)c1ncncn1

| ion formed | atom | proton affinity (kJ/mol) |
| --- | --- | --- |
| COC(=O)c1ncnc[nH+]1 | N | 870.3 |
| COC(=O)c1nc[nH+]cn1 | N | 839.5 |
| COC(=[OH+])c1ncncn1 | O | 837.8 |
| C[OH+]C(=O)c1ncncn1 | O | 761.0 |

C#CCC(C)N

| ion formed | atom | proton affinity (kJ/mol) |
| --- | --- | --- |
| C#CCC(C)[NH3+] | N | 924.5 |

CN(C)CCc1cccc(C2CC2)c1

| ion formed | atom | proton affinity (kJ/mol) |
| --- | --- | --- |
| C[NH+](C)CCc1cccc(C2CC2)c1 | N | 990.5 |

C#Cc1nc(N(C)C)cc([N+](=O)[O-])n1

| ion formed | atom | proton affinity (kJ/mol) |
| --- | --- | --- |
| C#Cc1nc(N(C)C)cc([N+](=O)[O-])[nH+]1 | N | 933.8 |
| C#Cc1nc([N+](=O)[O-])cc(N(C)C)[nH+]1 | N | 898.2 |
| C#Cc1nc([N+](=O)[O-])cc([NH+](C)C)n1 | N | 846.6 |

COOCCCCC(C)=O

| ion formed | atom | proton affinity (kJ/mol) |
| --- | --- | --- |
| COOCCCCC(C)=[OH+] | O | 892.4 |

C#CC(C=C)NC=CS(C)=O

| ion formed | atom | proton affinity (kJ/mol) |
| --- | --- | --- |
| C#CC(C=C)NC=CS(C)=[OH+] | O | 947.5 |
| C#CC(C=C)[NH2+]C=CS(C)=O | N | 919.7 |

O=C1CCC(Cl)N1

| ion formed | atom | proton affinity (kJ/mol) |
| --- | --- | --- |
| [OH+]=C1CCC(Cl)N1 | O | 855.7 |

C=CCCC(=O)N(C)CCO

| ion formed | atom | proton affinity (kJ/mol) |
| --- | --- | --- |
| C=CCCC(=[OH+])N(C)CCO | O | 940.0 |